Calculated positions (pm), a relaxed molecule. Atoms in the order of the SMILES, hydrogens last

C[C@H](N)S

atom x y z
C1 23.1 117.4 61.2
C2 -35.4 -5.0 -6.3
N3 13.5 -124.7 57.3
S4 3.6 10.9 -186.3
H5 131.7 118.3 50.2
H6 -16.4 208.9 17.7
H7 -0.7 114.8 167.3
H8 -143.8 -4.1 2.2
H9 -26.2 -207.3 14.9
H10 114.0 -131.1 46.7
H11 -63.6 -98.1 -225.1